Conformers, computed (isolated molecules, atoms numbered as in the SMILES, hydrogens last, ±0.004 eV):

C1C[C@@H]2CC[C@H](SCC3CC3)CN[C@H]2S1

| conformer | shape | energy above the lowest (eV) |
| --- | --- | --- |
| 1 | C5-C6-S7-C8 66°; C6-S7-C8-C9 62°; S7-C8-C9-C10 -164° | 0.000 |
| 2 | C5-C6-S7-C8 177°; C6-S7-C8-C9 -54°; S7-C8-C9-C10 -145° | 0.019 |
| 3 | C5-C6-S7-C8 173°; C6-S7-C8-C9 -166°; S7-C8-C9-C10 -151° | 0.025 |
| 4 | C5-C6-S7-C8 175°; C6-S7-C8-C9 108°; S7-C8-C9-C10 84° | 0.056 |
| 5 | C5-C6-S7-C8 169°; C6-S7-C8-C9 -66°; S7-C8-C9-C10 167° | 0.086 |

O=[N+]([O-])[C@@H](Cl)CCc1ccccc1

| conformer | shape | energy above the lowest (eV) |
| --- | --- | --- |
| 1 | O1-N2-C4-Cl5 117°; N2-C4-C6-C7 63°; C4-C6-C7-C8 64°; C6-C7-C8-C9 -104° | 0.000 |
| 2 | O1-N2-C4-Cl5 141°; N2-C4-C6-C7 174°; C4-C6-C7-C8 -60°; C6-C7-C8-C9 100° | 0.014 |
| 3 | O1-N2-C4-Cl5 115°; N2-C4-C6-C7 59°; C4-C6-C7-C8 179°; C6-C7-C8-C9 87° | 0.043 |
| 4 | O1-N2-C4-Cl5 -42°; N2-C4-C6-C7 173°; C4-C6-C7-C8 -179°; C6-C7-C8-C9 -86° | 0.062 |
| 5 | O1-N2-C4-Cl5 105°; N2-C4-C6-C7 77°; C4-C6-C7-C8 -63°; C6-C7-C8-C9 111° | 0.101 |

CC/C(=N/O)c1nc(C(=O)OC)ns1

| conformer | shape | energy above the lowest (eV) |
| --- | --- | --- |
| 1 | C1-C2-C3-N4 105°; C3-N4-O5-H20 -180°; C2-C3-C6-N7 -3°; N7-C8-C9-O10 3°; C8-C9-O11-C12 -180° | 0.000 |
| 2 | C1-C2-C3-N4 0°; C3-N4-O5-H20 180°; C2-C3-C6-N7 0°; N7-C8-C9-O10 -3°; C8-C9-O11-C12 180° | 0.017 |
| 3 | C1-C2-C3-N4 106°; C3-N4-O5-H20 -180°; C2-C3-C6-N7 -2°; N7-C8-C9-O10 -170°; C8-C9-O11-C12 -180° | 0.019 |
| 4 | C1-C2-C3-N4 -105°; C3-N4-O5-H20 180°; C2-C3-C6-N7 3°; N7-C8-C9-O10 -174°; C8-C9-O11-C12 -180° | 0.019 |

O=C(Nc1ccncc1)N[C@@H]1CO1

| conformer | shape | energy above the lowest (eV) |
| --- | --- | --- |
| 1 | O1-C2-N3-C4 -2°; C2-N3-C4-C5 173°; O1-C2-N10-C11 152°; C2-N10-C11-C12 146°; hydrogen bond N3-H···O13 2.14 Å | 0.000 |
| 2 | O1-C2-N3-C4 -1°; C2-N3-C4-C5 -5°; O1-C2-N10-C11 13°; C2-N10-C11-C12 172° | 0.044 |
| 3 | O1-C2-N3-C4 -169°; C2-N3-C4-C5 -148°; O1-C2-N10-C11 16°; C2-N10-C11-C12 -177° | 0.093 |
| 4 | O1-C2-N3-C4 -1°; C2-N3-C4-C5 2°; O1-C2-N10-C11 -163°; C2-N10-C11-C12 -85° | 0.132 |

O=C(O)c1ccc(-c2ccccc2)cn1

| conformer | shape | energy above the lowest (eV) |
| --- | --- | --- |
| 1 | O1-C2-O3-H16 -180°; O1-C2-C4-C5 0°; C6-C7-C8-C9 39°; hydrogen bond O3-H···N15 1.98 Å | 0.000 |
| 2 | O1-C2-O3-H16 0°; O1-C2-C4-C5 -1°; C6-C7-C8-C9 -38° | 0.161 |
| 3 | O1-C2-O3-H16 0°; O1-C2-C4-C5 -180°; C6-C7-C8-C9 -141° | 0.218 |

O=C[C@@H]1C[C@@H]1[SiH3]

| conformer | shape | energy above the lowest (eV) |
| --- | --- | --- |
| 1 | O1-C2-C3-C4 44° | 0.000 |
| 2 | O1-C2-C3-C4 -146° | 0.053 |